Enthalpies of isomers of C15H22N4O (calculated, gas phase, 298.15 K, ±0.04 eV)

isomer,ΔH relative to the lowest isomer listed (eV)
CN(C)c1ccc(N(N)C(C)(C)C)cc1C#C/C=N\O,6.101
CCOc1ccccc1NNC[C@H]1CCCN(C#N)C1,3.384
C=Cc1nccc(OC[C@H]2CNC[C@]3(CN)CC[C@H]23)n1,2.917
C(=N\[C@H]1CCc2nc[nH]c2C1)/[C@H]1C[C@H]2CCO[C@@H]2CN1,2.190
O=C(Nc1cnccn1)N[C@H]1CCC[C@@H]2CCCC[C@H]21,0.166
O=C(Nc1ccc2c(n1)CCCN2)NC1CCCCC1,0.000